Conformers, computed (gas phase, atoms numbered as in the SMILES, hydrogens last, ±0.1 kcal/mol):

NCN1O[C@H]2CCNCC[C@@]2(C(N)=O)[C@H]1B(O)O:

conformer	shape	relative energy (kcal/mol)
1	H19-N1-C2-N3 -53°; N1-C2-N3-O4 59°; C10-C11-C12-N13 -88°; C11-C12-N13-H33 18°; C11-C15-B16-O17 -63°; hydrogen bond N13-H···N8 2.03 Å; hydrogen bond O17-H···O14 1.81 Å	0.00
2	H19-N1-C2-N3 61°; N1-C2-N3-O4 -69°; C10-C11-C12-N13 72°; C11-C12-N13-H33 7°; C11-C15-B16-O17 -81°; hydrogen bond N13-H···O17 2.11 Å	2.89
3	H19-N1-C2-N3 58°; N1-C2-N3-O4 -70°; C10-C11-C12-N13 -137°; C11-C12-N13-H33 -168°; C11-C15-B16-O17 130°; hydrogen bond O18-H···O14 1.86 Å	5.08
4	H19-N1-C2-N3 -96°; N1-C2-N3-O4 55°; C10-C11-C12-N13 -180°; C11-C12-N13-H33 -174°; C11-C15-B16-O17 -80°; hydrogen bond N13-H···N1 2.25 Å	6.13
5	H19-N1-C2-N3 -170°; N1-C2-N3-O4 176°; C10-C11-C12-N13 -169°; C11-C12-N13-H33 -174°; C11-C15-B16-O17 81°; hydrogen bond N13-H···O4 2.26 Å	11.41

O=C([C@H]1C[C@]23CCC[C@H]2CN[C@@H]3S1)[C@@H]1CSC[C@H]1CCO:

conformer	shape	relative energy (kcal/mol)
1	O1-C2-C3-C4 2°; O1-C2-C14-C15 113°; C17-C18-C19-C20 -176°; C18-C19-C20-O21 63°; C19-C20-O21-H46 -76°; hydrogen bond O21-H···O1 2.00 Å	0.00
2	O1-C2-C3-C4 -30°; O1-C2-C14-C15 -124°; C17-C18-C19-C20 -166°; C18-C19-C20-O21 54°; C19-C20-O21-H46 69°	1.49
3	O1-C2-C3-C4 10°; O1-C2-C14-C15 108°; C17-C18-C19-C20 -59°; C18-C19-C20-O21 -65°; C19-C20-O21-H46 59°	2.50
4	O1-C2-C3-C4 11°; O1-C2-C14-C15 98°; C17-C18-C19-C20 -153°; C18-C19-C20-O21 -79°; C19-C20-O21-H46 82°; hydrogen bond O21-H···O1 1.94 Å	2.75
5	O1-C2-C3-C4 114°; O1-C2-C14-C15 71°; C17-C18-C19-C20 -58°; C18-C19-C20-O21 -58°; C19-C20-O21-H46 -179°	4.33

O=C([C@H]1C[C@]23CCC[C@@H]2CN[C@@H]3S1)[C@H]1CSC[C@H]1CCO:

conformer	shape	relative energy (kcal/mol)
1	O1-C2-C3-C4 -4°; O1-C2-C14-C15 -11°; C17-C18-C19-C20 -166°; C18-C19-C20-O21 52°; C19-C20-O21-H46 67°	0.00
2	O1-C2-C3-C4 -6°; O1-C2-C14-C15 -22°; C17-C18-C19-C20 -117°; C18-C19-C20-O21 -62°; C19-C20-O21-H46 -177°	0.28
3	O1-C2-C3-C4 10°; O1-C2-C14-C15 5°; C17-C18-C19-C20 -80°; C18-C19-C20-O21 179°; C19-C20-O21-H46 -177°	1.03
4	O1-C2-C3-C4 4°; O1-C2-C14-C15 -60°; C17-C18-C19-C20 -61°; C18-C19-C20-O21 -59°; C19-C20-O21-H46 -180°	1.97
5	O1-C2-C3-C4 5°; O1-C2-C14-C15 -59°; C17-C18-C19-C20 -71°; C18-C19-C20-O21 69°; C19-C20-O21-H46 178°	2.28

O=C([C@H]1C[C@@]23CCC[C@H]2CN[C@H]3S1)[C@@H]1CSC[C@@H]1CCO:

conformer	shape	relative energy (kcal/mol)
1	O1-C2-C3-C4 131°; O1-C2-C14-C15 43°; C17-C18-C19-C20 136°; C18-C19-C20-O21 57°; C19-C20-O21-H46 59°; hydrogen bond O21-H···O1 2.21 Å	0.00
2	O1-C2-C3-C4 -9°; O1-C2-C14-C15 162°; C17-C18-C19-C20 -176°; C18-C19-C20-O21 -60°; C19-C20-O21-H46 76°; hydrogen bond O21-H···O1 1.95 Å	1.00
3	O1-C2-C3-C4 -30°; O1-C2-C14-C15 12°; C17-C18-C19-C20 88°; C18-C19-C20-O21 -61°; C19-C20-O21-H46 179°	1.65
4	O1-C2-C3-C4 -29°; O1-C2-C14-C15 12°; C17-C18-C19-C20 80°; C18-C19-C20-O21 -67°; C19-C20-O21-H46 -68°	2.01
5	O1-C2-C3-C4 -12°; O1-C2-C14-C15 98°; C17-C18-C19-C20 81°; C18-C19-C20-O21 -63°; C19-C20-O21-H46 -177°	2.94

Nc1nocc1CN[C@H]1CCCc2[nH]cnc21:

conformer	shape	relative energy (kcal/mol)
1	H18-N1-C2-N3 16°; C5-C6-C7-N8 -77°; C6-C7-N8-C9 -63°; C7-N8-C9-C10 172°; hydrogen bond N1-H···N16 2.01 Å	0.00
2	H18-N1-C2-N3 0°; C5-C6-C7-N8 -140°; C6-C7-N8-C9 53°; C7-N8-C9-C10 91°; hydrogen bond N1-H···N16 2.14 Å	0.69
3	H18-N1-C2-N3 148°; C5-C6-C7-N8 -130°; C6-C7-N8-C9 -179°; C7-N8-C9-C10 78°	0.89
4	H18-N1-C2-N3 149°; C5-C6-C7-N8 -70°; C6-C7-N8-C9 -59°; C7-N8-C9-C10 170°; hydrogen bond N1-H···N16 2.09 Å	1.17
5	H18-N1-C2-N3 17°; C5-C6-C7-N8 -131°; C6-C7-N8-C9 90°; C7-N8-C9-C10 -162°	1.66

CN(COC(F)(F)F)[C@H]1CCC[C@H]2COCC[C@]21B(O)O:

conformer	shape	relative energy (kcal/mol)
1	C1-N2-C3-O4 -70°; N2-C3-O4-C5 164°; C3-O4-C5-F6 -67°; C1-N2-C9-C10 55°; C17-C18-B19-O20 -9°; N2 on C9 equatorial; C14 on C13 equatorial; C17 on C18 axial; B19 on C18 equatorial; C12 on C13 axial; B19 on C18 axial; C9 on C18 equatorial	0.00
2	C1-N2-C3-O4 -76°; N2-C3-O4-C5 151°; C3-O4-C5-F6 175°; C1-N2-C9-C10 -36°; C17-C18-B19-O20 -1°	1.15
3	C1-N2-C3-O4 87°; N2-C3-O4-C5 -177°; C3-O4-C5-F6 -58°; C1-N2-C9-C10 85°; C17-C18-B19-O20 -177°	2.09
4	C1-N2-C3-O4 -149°; N2-C3-O4-C5 94°; C3-O4-C5-F6 74°; C1-N2-C9-C10 -39°; C17-C18-B19-O20 -160°	3.09